**Geometry and vibrations, calculated (gas phase, Å, at the energy minimum)**

**O=C(O)[C@H](NCc1ccccc1)OC(F)(F)F, C10H10F3NO3**

Harmonic vibrations (cm^-1): 21, 23, 32, 34, 55, 72, 132, 141, 187, 231, 254, 331, 363, 404, 410, 428, 454, 488, 503, 596, 602, 624, 628, 642, 682, 699, 711, 746, 768, 792, 833, 862, 881, 932, 944, 990, 999, 1008, 1011, 1020, 1048, 1065, 1108, 1174, 1178, 1188, 1198, 1209, 1242, 1259, 1270, 1314, 1320, 1338, 1358, 1378, 1406, 1446, 1489, 1513, 1528, 1538, 1636, 1656, 1836, 3029, 3091, 3122, 3175, 3180, 3189, 3199, 3209, 3542, 3761
Zero-point energy: 125.4 kcal/mol
Entropy at 298.15 K (vibrations below 60 cm^-1 counted as 60): 528.1 J/(mol K)
Rotational constants (GHz): 0.680, 0.325, 0.269

27
O=C(O)[C@H](NCc1ccccc1)OC(F)(F)F
O -0.22 0.31 -3.92
C 0.03 -0.36 -2.95
O 0.12 -1.69 -2.96
C 0.24 0.22 -1.56
N -0.94 0.91 -1.21
C -0.93 1.52 0.12
C -0.86 0.47 1.20
C 0.20 0.46 2.10
C 0.27 -0.51 3.10
C -0.73 -1.47 3.19
C -1.78 -1.47 2.29
C -1.85 -0.51 1.30
O 1.37 1.15 -1.61
C 2.58 0.61 -1.45
F 2.83 -0.34 -2.35
F 2.74 0.05 -0.25
F 3.49 1.56 -1.58
H -0.04 -1.98 -3.86
H 0.46 -0.55 -0.83
H -1.18 1.57 -1.94
H -0.11 2.23 0.24
H -1.86 2.08 0.21
H 0.98 1.21 2.02
H 1.09 -0.51 3.79
H -0.68 -2.23 3.97
H -2.56 -2.23 2.36
H -2.66 -0.51 0.58

**Fc1ccc(-c2ccc(-c3ccco3)cc2)cc1, C16H11FO**

Harmonic vibrations (cm^-1): 32, 36, 62, 70, 110, 149, 205, 212, 271, 369, 399, 410, 416, 425, 435, 468, 525, 554, 601, 605, 639, 650, 677, 726, 745, 746, 752, 814, 830, 838, 841, 852, 870, 880, 900, 920, 960, 974, 979, 989, 1024, 1030, 1035, 1042, 1070, 1110, 1114, 1136, 1178, 1192, 1207, 1253, 1266, 1288, 1312, 1315, 1319, 1328, 1341, 1413, 1430, 1456, 1520, 1544, 1567, 1603, 1632, 1640, 1658, 1665, 3179, 3183, 3189, 3190, 3196, 3210, 3215, 3216, 3259, 3270, 3292
Zero-point energy: 140.1 kcal/mol
Entropy at 298.15 K (vibrations below 60 cm^-1 counted as 60): 494.2 J/(mol K)
Rotational constants (GHz): 2.194, 0.145, 0.138

29
Fc1ccc(-c2ccc(-c3ccco3)cc2)cc1
F 1.10 -6.24 1.42
C 0.87 -4.95 1.13
C 0.71 -4.04 2.16
C 0.48 -2.71 1.85
C 0.40 -2.28 0.52
C 0.15 -0.86 0.20
C 0.72 0.16 0.95
C 0.48 1.49 0.65
C -0.35 1.84 -0.42
C -0.59 3.24 -0.75
C -0.15 4.41 -0.20
C -0.73 5.46 -0.98
C -1.47 4.85 -1.94
O -1.39 3.50 -1.82
C -0.93 0.82 -1.18
C -0.68 -0.51 -0.87
C 0.57 -3.23 -0.49
C 0.81 -4.57 -0.20
H 0.76 -4.39 3.19
H 0.33 -2.00 2.65
H 1.38 -0.08 1.77
H 0.95 2.27 1.24
H 0.49 4.52 0.65
H -0.61 6.52 -0.85
H -2.07 5.21 -2.75
H -1.58 1.07 -2.00
H -1.16 -1.29 -1.45
H 0.54 -2.91 -1.52
H 0.95 -5.30 -0.97